Conformers, calculated (gas phase, atoms numbered as in the SMILES, hydrogens last, machine-learned potential, ±0.1 kcal/mol)

CS[C@@H]1C[C@@H](C(=O)O)CO1

conformer: shape, energy above the lowest (kcal/mol)
- 1: C1-S2-C3-C4 -180°; C4-C5-C6-O7 -2°; C5-C6-O8-H18 -180°, 0.00
- 2: C1-S2-C3-C4 174°; C4-C5-C6-O7 108°; C5-C6-O8-H18 178°, 0.59
- 3: C1-S2-C3-C4 66°; C4-C5-C6-O7 4°; C5-C6-O8-H18 -179°, 2.57
- 4: C1-S2-C3-C4 -75°; C4-C5-C6-O7 6°; C5-C6-O8-H18 -179°, 3.52

CS[C@@H]1C[C@H](C(=O)O)CO1

- 1: C1-S2-C3-C4 177°; C4-C5-C6-O7 3°; C5-C6-O8-H18 179°, 0.00
- 2: C1-S2-C3-C4 -179°; C4-C5-C6-O7 -16°; C5-C6-O8-H18 178°, 0.01
- 3: C1-S2-C3-C4 176°; C4-C5-C6-O7 -126°; C5-C6-O8-H18 179°, 0.58
- 4: C1-S2-C3-C4 61°; C4-C5-C6-O7 3°; C5-C6-O8-H18 -180°, 1.60
- 5: C1-S2-C3-C4 59°; C4-C5-C6-O7 -122°; C5-C6-O8-H18 178°, 2.37

CS[C@@H]1C[C@H](C(C)C)CO1

- 1: C1-S2-C3-C4 179°; C4-C5-C6-C7 63°, 0.00
- 2: C1-S2-C3-C4 179°; C4-C5-C6-C7 -61°, 1.55
- 3: C1-S2-C3-C4 65°; C4-C5-C6-C7 61°, 2.25
- 4: C1-S2-C3-C4 -65°; C4-C5-C6-C7 -175°, 3.55
- 5: C1-S2-C3-C4 65°; C4-C5-C6-C7 -56°, 3.87

CS[C@@H]1C[C@@H](C(F)(F)F)CO1

- 1: C1-S2-C3-C4 175°; C4-C5-C6-F7 -60°, 0.00
- 2: C1-S2-C3-C4 -71°; C4-C5-C6-F7 -61°, 3.06
- 3: C1-S2-C3-C4 58°; C4-C5-C6-F7 -63°, 3.17
- 4: C1-S2-C3-C4 65°; C4-C5-C6-F7 55°, 3.37